# Bond lengths and angles, calculated (gas phase, atoms numbered as in the SMILES, hydrogens last)

## COC(=O)CC(=O)OC(=O)Cc1ccc(N)cc1

{"bond": "C1-O2", "length_angstrom": 1.436}
{"bond": "O2-C3", "length_angstrom": 1.337}
{"bond": "C3=O4", "length_angstrom": 1.202}
{"bond": "C3-C5", "length_angstrom": 1.512}
{"bond": "C5-C6", "length_angstrom": 1.506}
{"bond": "C6=O7", "length_angstrom": 1.197}
{"bond": "C6-O8", "length_angstrom": 1.360}
{"bond": "O8-C9", "length_angstrom": 1.404}
{"bond": "C9=O10", "length_angstrom": 1.190}
{"bond": "C9-C11", "length_angstrom": 1.507}
{"bond": "C11-C12", "length_angstrom": 1.507}
{"bond": "C12:C13", "length_angstrom": 1.395}
{"bond": "C13:C14", "length_angstrom": 1.386}
{"bond": "C14:C15", "length_angstrom": 1.397}
{"bond": "C15-N16", "length_angstrom": 1.399}
{"bond": "C15:C17", "length_angstrom": 1.394}
{"bond": "C17:C18", "length_angstrom": 1.389}
{"bond": "C18:C12", "length_angstrom": 1.391}

{"angle": "C1-O2-C3", "value_degrees": 114.6}
{"angle": "O2-C3-O4", "value_degrees": 124.7}
{"angle": "O2-C3-C5", "value_degrees": 110.5}
{"angle": "O4-C3-C5", "value_degrees": 124.8}
{"angle": "C3-C5-C6", "value_degrees": 113.2}
{"angle": "C5-C6-O7", "value_degrees": 125.5}
{"angle": "C5-C6-O8", "value_degrees": 109.5}
{"angle": "O7-C6-O8", "value_degrees": 124.9}
{"angle": "C6-O8-C9", "value_degrees": 122.2}
{"angle": "O8-C9-O10", "value_degrees": 116.8}
{"angle": "O8-C9-C11", "value_degrees": 117.5}
{"angle": "O10-C9-C11", "value_degrees": 125.5}
{"angle": "C9-C11-C12", "value_degrees": 112.9}
{"angle": "C11-C12-C13", "value_degrees": 120.4}

## CCC[C@H](O)CNC(C)=O

{"bond": "C1-C2", "length_angstrom": 1.521}
{"bond": "C2-C3", "length_angstrom": 1.521}
{"bond": "C3-C4", "length_angstrom": 1.522}
{"bond": "C4-O5", "length_angstrom": 1.412}
{"bond": "C4-C6", "length_angstrom": 1.532}
{"bond": "C6-N7", "length_angstrom": 1.458}
{"bond": "N7-C8", "length_angstrom": 1.349}
{"bond": "C8-C9", "length_angstrom": 1.506}
{"bond": "C8=O10", "length_angstrom": 1.226}

{"angle": "C1-C2-C3", "value_degrees": 112.3}
{"angle": "C2-C3-C4", "value_degrees": 112.5}
{"angle": "C3-C4-O5", "value_degrees": 111.8}
{"angle": "C3-C4-C6", "value_degrees": 112.5}
{"angle": "O5-C4-C6", "value_degrees": 112.0}
{"angle": "C4-C6-N7", "value_degrees": 115.7}
{"angle": "C6-N7-C8", "value_degrees": 123.3}
{"angle": "N7-C8-C9", "value_degrees": 116.4}
{"angle": "N7-C8-O10", "value_degrees": 122.3}
{"angle": "C9-C8-O10", "value_degrees": 121.3}

## CC(=O)[C@H]1Cc2cccc(/C=N/[C@H]3CC[C@@H](S(C)(=O)=O)O3)c2C1

{"bond": "C1-C2", "length_angstrom": 1.508}
{"bond": "C2=O3", "length_angstrom": 1.212}
{"bond": "C2-C4", "length_angstrom": 1.513}
{"bond": "C4-C5", "length_angstrom": 1.534}
{"bond": "C5-C6", "length_angstrom": 1.506}
{"bond": "C6:C7", "length_angstrom": 1.386}
{"bond": "C7:C8", "length_angstrom": 1.397}
{"bond": "C8:C9", "length_angstrom": 1.387}
{"bond": "C9:C10", "length_angstrom": 1.400}
{"bond": "C10-C11", "length_angstrom": 1.468}
{"bond": "C11=N12", "length_angstrom": 1.274}
{"bond": "N12-C13", "length_angstrom": 1.435}
{"bond": "C13-C14", "length_angstrom": 1.529}
{"bond": "C14-C15", "length_angstrom": 1.527}
{"bond": "C15-C16", "length_angstrom": 1.519}
{"bond": "C16-S17", "length_angstrom": 1.797}
{"bond": "S17-C18", "length_angstrom": 1.763}
{"bond": "S17=O19", "length_angstrom": 1.437}
{"bond": "S17=O20", "length_angstrom": 1.434}
{"bond": "C16-O21", "length_angstrom": 1.410}
{"bond": "C10:C22", "length_angstrom": 1.394}
{"bond": "C22-C23", "length_angstrom": 1.507}
{"bond": "C23-C4", "length_angstrom": 1.548}
{"bond": "C22:C6", "length_angstrom": 1.396}
{"bond": "O21-C13", "length_angstrom": 1.447}

{"angle": "C1-C2-O3", "value_degrees": 121.8}
{"angle": "C1-C2-C4", "value_degrees": 116.1}
{"angle": "O3-C2-C4", "value_degrees": 122.1}
{"angle": "C2-C4-C5", "value_degrees": 114.7}
{"angle": "C2-C4-C23", "value_degrees": 112.4}
{"angle": "C5-C4-C23", "value_degrees": 105.7}
{"angle": "C4-C5-C6", "value_degrees": 103.1}
{"angle": "C5-C6-C7", "value_degrees": 128.9}
{"angle": "C5-C6-C22", "value_degrees": 110.7}
{"angle": "C7-C6-C22", "value_degrees": 120.4}
{"angle": "C6-C7-C8", "value_degrees": 119.1}
{"angle": "C7-C8-C9", "value_degrees": 120.6}
{"angle": "C8-C9-C10", "value_degrees": 120.6}
{"angle": "C9-C10-C11", "value_degrees": 121.4}

## CC(=O)[C@H]1Cc2cccc(/C=N/[C@@H]3CC[C@H](S(C)(=O)=O)O3)c2C1

{"bond": "C1-C2", "length_angstrom": 1.506}
{"bond": "C2=O3", "length_angstrom": 1.213}
{"bond": "C2-C4", "length_angstrom": 1.515}
{"bond": "C4-C5", "length_angstrom": 1.533}
{"bond": "C5-C6", "length_angstrom": 1.505}
{"bond": "C6:C7", "length_angstrom": 1.390}
{"bond": "C7:C8", "length_angstrom": 1.392}
{"bond": "C8:C9", "length_angstrom": 1.389}
{"bond": "C9:C10", "length_angstrom": 1.400}
{"bond": "C10-C11", "length_angstrom": 1.463}
{"bond": "C11=N12", "length_angstrom": 1.274}
{"bond": "N12-C13", "length_angstrom": 1.441}
{"bond": "C13-C14", "length_angstrom": 1.521}
{"bond": "C14-C15", "length_angstrom": 1.528}
{"bond": "C15-C16", "length_angstrom": 1.526}
{"bond": "C16-S17", "length_angstrom": 1.805}
{"bond": "S17-C18", "length_angstrom": 1.762}
{"bond": "S17=O19", "length_angstrom": 1.436}
{"bond": "S17=O20", "length_angstrom": 1.435}
{"bond": "C16-O21", "length_angstrom": 1.412}
{"bond": "C10:C22", "length_angstrom": 1.400}
{"bond": "C22-C23", "length_angstrom": 1.504}
{"bond": "C23-C4", "length_angstrom": 1.550}
{"bond": "C22:C6", "length_angstrom": 1.394}
{"bond": "O21-C13", "length_angstrom": 1.430}

{"angle": "C1-C2-O3", "value_degrees": 122.0}
{"angle": "C1-C2-C4", "value_degrees": 116.1}
{"angle": "O3-C2-C4", "value_degrees": 121.9}
{"angle": "C2-C4-C5", "value_degrees": 114.5}
{"angle": "C2-C4-C23", "value_degrees": 112.3}
{"angle": "C5-C4-C23", "value_degrees": 106.1}
{"angle": "C4-C5-C6", "value_degrees": 103.4}
{"angle": "C5-C6-C7", "value_degrees": 128.2}
{"angle": "C5-C6-C22", "value_degrees": 110.8}
{"angle": "C7-C6-C22", "value_degrees": 121.0}
{"angle": "C6-C7-C8", "value_degrees": 119.3}
{"angle": "C7-C8-C9", "value_degrees": 120.0}
{"angle": "C8-C9-C10", "value_degrees": 121.2}
{"angle": "C9-C10-C11", "value_degrees": 117.9}